One bond to hydrogen stretched or pressed: calculated positions (Å) and forces (eV/Å, ±0.009); atoms in the order of the SMILES, hydrogens last

| molecule | bond | relaxed length (Å) | length (Å) | force on H, away from its neighbour (eV/Å) | energy above the relaxed shape (eV) |
| --- | --- | --- | --- | --- | --- |
| C#C/C=C\C(=C)[Si](C)(C)C | C9–H21 | 1.09 | 1.19 | -2.63 | 0.16 |

C#C/C=C\C(=C)[Si](C)(C)C

atom x y z Fx Fy Fz
C1 -0.25 -4.00 1.42 0.02 0.05 0.02
C2 0.23 -2.94 1.73 -0.02 -0.03 -0.01
C3 0.80 -1.71 2.16 0.01 -0.01 0.02
C4 0.99 -0.62 1.40 0.00 0.02 0.01
C5 0.66 -0.47 -0.03 -0.01 0.01 0.01
C6 1.00 -1.42 -0.91 0.01 -0.02 -0.02
Si7 -0.26 1.08 -0.55 0.08 0.01 -0.01
C8 0.77 2.57 -0.09 -0.01 0.01 -0.02
C9 -0.54 1.04 -2.40 2.03 -0.10 -1.18
C10 -1.89 1.14 0.35 0.00 0.03 -0.03
H11 -0.68 -4.93 1.13 -0.01 -0.01 0.00
H12 1.08 -1.66 3.21 -0.01 0.00 -0.01
H13 1.39 0.26 1.90 0.00 -0.01 0.00
H14 0.74 -1.33 -1.96 0.00 0.00 0.01
H15 1.54 -2.31 -0.62 -0.01 0.00 0.00
H16 0.94 2.63 0.98 0.00 0.00 0.01
H17 1.73 2.56 -0.59 -0.01 0.00 0.00
H18 0.25 3.49 -0.39 0.01 -0.01 0.01
H19 -1.14 0.18 -2.70 0.09 0.00 -0.05
H20 -1.08 1.94 -2.71 0.08 0.02 -0.06
H21 0.49 1.01 -3.00 -2.27 0.09 1.32
H22 -2.51 0.28 0.10 -0.01 -0.02 0.00
H23 -1.74 1.13 1.43 0.00 0.00 0.00
H24 -2.44 2.05 0.10 0.01 -0.01 0.01